Molecules relaxed and distorted, calculated positions (Å). Atoms in the order of the SMILES, hydrogens last

CC/C=C\C=C\Oc1ccccc1

4172 meV higher:
atom x y z
C1 2.614 -0.009 4.140
C2 1.416 -0.740 3.800
C3 0.406 0.347 3.439
C4 -0.306 0.506 2.323
C5 -0.121 -0.350 1.041
C6 -0.848 -0.063 0.069
O7 -0.602 -0.908 -1.134
C8 -0.908 -0.472 -2.289
C9 -0.753 0.831 -2.529
C10 -0.982 1.403 -3.878
C11 -1.491 0.569 -4.844
C12 -1.551 -0.739 -4.545
C13 -1.260 -1.318 -3.312
H14 2.499 0.602 5.069
H15 3.503 -0.783 4.471
H16 3.220 0.451 3.369
H17 1.488 -1.443 3.007
H18 0.948 -1.317 4.638
H19 0.026 0.975 4.466
H20 -1.128 1.314 2.315
H21 0.685 -1.143 1.263
H22 -1.506 0.639 -0.184
H23 -0.153 1.603 -1.955
H24 -0.725 2.542 -4.197
H25 -1.606 1.048 -5.977
H26 -1.971 -1.538 -5.401
H27 -1.384 -2.331 -3.053

Relaxed:
atom x y z
C1 2.719 -0.042 4.226
C2 1.388 -0.681 3.834
C3 0.362 0.349 3.479
C4 -0.255 0.503 2.297
C5 -0.061 -0.312 1.113
C6 -0.747 -0.085 -0.011
O7 -0.628 -0.917 -1.088
C8 -0.882 -0.387 -2.328
C9 -0.692 0.956 -2.628
C10 -0.953 1.405 -3.921
C11 -1.385 0.523 -4.903
C12 -1.555 -0.823 -4.589
C13 -1.308 -1.282 -3.304
H14 2.586 0.644 5.063
H15 3.444 -0.797 4.522
H16 3.134 0.525 3.394
H17 1.541 -1.376 3.010
H18 1.016 -1.273 4.675
H19 0.111 1.051 4.268
H20 -0.974 1.309 2.201
H21 0.644 -1.133 1.126
H22 -1.469 0.717 -0.113
H23 -0.326 1.639 -1.876
H24 -0.805 2.449 -4.158
H25 -1.581 0.877 -5.904
H26 -1.887 -1.518 -5.347
H27 -1.439 -2.321 -3.039

C=CC[C@@](O)(C#N)C(=O)O

Relaxed:
atom x y z
C1 1.890 -1.586 0.209
C2 1.553 -0.402 -0.301
C3 0.284 -0.166 -1.058
C4 -0.626 0.835 -0.326
O5 0.002 2.081 -0.258
C6 -1.913 0.946 -1.053
N7 -2.908 1.020 -1.635
C8 -0.926 0.353 1.098
O9 -0.686 1.027 2.062
O10 -1.466 -0.863 1.125
H11 2.816 -1.720 0.749
H12 1.253 -2.452 0.087
H13 2.203 0.453 -0.167
H14 0.489 0.273 -2.035
H15 -0.259 -1.098 -1.206
H16 -0.081 2.384 0.656
H17 -1.628 -1.085 2.051

397 meV higher:
atom x y z
C1 1.891 -1.622 0.188
C2 1.529 -0.382 -0.278
C3 0.288 -0.129 -1.049
C4 -0.589 0.838 -0.321
O5 0.031 2.058 -0.273
C6 -1.879 0.980 -1.102
N7 -2.907 1.000 -1.677
C8 -0.934 0.342 1.100
O9 -0.693 0.993 2.100
O10 -1.455 -0.865 1.111
H11 2.830 -1.677 0.774
H12 1.277 -2.420 0.091
H13 2.218 0.428 -0.153
H14 0.482 0.289 -2.065
H15 -0.261 -1.121 -1.239
H16 -0.069 2.345 0.631
H17 -1.643 -1.081 2.028

COCc1cccc(C2CCC2)c1

985 meV higher:
atom x y z
C1 -1.749 -0.886 2.989
O2 -0.348 -1.053 3.002
C3 0.333 0.183 2.921
C4 0.174 0.863 1.584
C5 -0.134 2.218 1.501
C6 -0.264 2.828 0.258
C7 -0.095 2.083 -0.903
C8 0.210 0.722 -0.842
C9 0.386 -0.080 -2.094
C10 1.661 -0.939 -2.291
C11 0.789 -1.991 -3.008
C12 -0.438 -1.376 -2.303
C13 0.344 0.129 0.413
H14 -2.190 -1.874 3.074
H15 -2.090 -0.415 2.064
H16 -2.074 -0.272 3.835
H17 -0.009 0.855 3.717
H18 1.382 -0.051 3.103
H19 -0.278 2.792 2.406
H20 -0.506 3.880 0.194
H21 -0.205 2.559 -1.870
H22 0.256 0.570 -2.962
H23 2.022 -1.313 -1.334
H24 2.739 -0.354 -2.997
H25 1.007 -3.041 -2.827
H26 0.759 -1.814 -4.082
H27 -0.631 -1.865 -1.349
H28 -1.372 -1.293 -2.857
H29 0.570 -0.927 0.495

Relaxed:
atom x y z
C1 -1.749 -0.886 2.989
O2 -0.348 -1.053 3.002
C3 0.333 0.183 2.921
C4 0.174 0.863 1.584
C5 -0.134 2.218 1.501
C6 -0.264 2.828 0.258
C7 -0.095 2.083 -0.903
C8 0.210 0.722 -0.842
C9 0.386 -0.080 -2.094
C10 1.661 -0.939 -2.291
C11 0.789 -1.991 -3.008
C12 -0.438 -1.376 -2.303
C13 0.344 0.129 0.413
H14 -2.190 -1.874 3.074
H15 -2.090 -0.415 2.064
H16 -2.074 -0.272 3.835
H17 -0.009 0.855 3.717
H18 1.382 -0.051 3.103
H19 -0.278 2.792 2.406
H20 -0.506 3.880 0.194
H21 -0.205 2.559 -1.870
H22 0.256 0.570 -2.962
H23 2.022 -1.313 -1.334
H24 2.490 -0.489 -2.834
H25 1.007 -3.041 -2.827
H26 0.759 -1.814 -4.082
H27 -0.631 -1.865 -1.349
H28 -1.372 -1.293 -2.857
H29 0.570 -0.927 0.495

C=CCS/C=C\OC(F)(F)F

235 meV higher:
atom x y z
C1 -2.821 -1.331 -1.327
C2 -2.482 -1.242 -0.029
C3 -1.278 -1.936 0.520
S4 -0.069 -0.840 1.258
C5 0.328 0.128 -0.189
C6 1.324 0.941 -0.276
O7 2.149 1.169 0.859
C8 2.949 2.246 0.862
F9 3.793 2.219 -0.186
F10 3.666 2.253 1.957
F11 2.248 3.382 0.728
H12 -3.666 -0.816 -1.711
H13 -2.224 -1.882 -2.035
H14 -3.054 -0.674 0.641
H15 -1.530 -2.612 1.358
H16 -0.765 -2.600 -0.215
H17 -0.305 -0.039 -1.070
H18 1.602 1.598 -1.092

Relaxed:
atom x y z
C1 -2.792 -1.309 -1.329
C2 -2.461 -1.267 -0.040
C3 -1.268 -1.960 0.524
S4 -0.061 -0.807 1.247
C5 0.340 0.108 -0.182
C6 1.338 0.982 -0.244
O7 2.150 1.164 0.867
C8 2.959 2.239 0.827
F9 3.802 2.196 -0.208
F10 3.660 2.264 1.940
F11 2.279 3.381 0.722
H12 -3.662 -0.787 -1.705
H13 -2.207 -1.878 -2.040
H14 -3.053 -0.686 0.657
H15 -1.544 -2.598 1.363
H16 -0.774 -2.576 -0.226
H17 -0.282 -0.029 -1.055
H18 1.579 1.562 -1.120

O=CC/C(O)=C\c1ccccc1

466 meV higher:
atom x y z
O1 0.391 -3.800 1.658
C2 0.202 -3.393 0.561
C3 0.671 -2.022 0.076
C4 1.113 -1.019 1.147
O5 1.897 -1.558 2.109
C6 0.784 0.232 1.208
C7 0.027 1.007 0.152
C8 -0.919 1.931 0.590
C9 -1.638 2.676 -0.298
C10 -1.427 2.506 -1.670
C11 -0.470 1.672 -2.098
C12 0.288 0.929 -1.154
H13 -0.332 -3.928 -0.202
H14 -0.119 -1.562 -0.530
H15 1.475 -2.200 -0.632
H16 1.613 -2.488 2.265
H17 1.102 0.779 2.120
H18 -1.114 2.013 1.697
H19 -2.367 3.407 0.035
H20 -1.952 3.110 -2.392
H21 -0.276 1.526 -3.149
H22 1.090 0.217 -1.532

Relaxed:
atom x y z
O1 0.399 -3.808 1.668
C2 0.196 -3.355 0.563
C3 0.655 -2.005 0.080
C4 1.091 -1.054 1.157
O5 1.885 -1.579 2.134
C6 0.787 0.250 1.203
C7 0.044 1.014 0.191
C8 -0.919 1.942 0.608
C9 -1.641 2.687 -0.314
C10 -1.410 2.529 -1.677
C11 -0.441 1.630 -2.106
C12 0.284 0.888 -1.181
H13 -0.340 -3.960 -0.186
H14 -0.144 -1.571 -0.520
H15 1.478 -2.214 -0.614
H16 1.594 -2.489 2.289
H17 1.110 0.783 2.089
H18 -1.104 2.066 1.666
H19 -2.383 3.393 0.031
H20 -1.972 3.109 -2.395
H21 -0.235 1.518 -3.161
H22 1.067 0.225 -1.525

C=CCCB(O)O

Relaxed:
atom x y z
C1 -0.907 -1.557 1.616
C2 -1.075 -1.022 0.404
C3 -0.015 -0.949 -0.652
C4 0.234 0.483 -1.153
B5 0.810 1.518 -0.094
O6 0.669 1.381 1.249
O7 1.479 2.640 -0.490
H8 0.041 -1.990 1.908
H9 -1.711 -1.583 2.337
H10 -2.040 -0.598 0.145
H11 0.909 -1.381 -0.264
H12 -0.326 -1.570 -1.496
H13 0.902 0.443 -2.018
H14 -0.708 0.889 -1.539
H15 0.160 0.602 1.489
H16 1.576 2.695 -1.440

1106 meV higher:
atom x y z
C1 -1.025 -1.528 1.653
C2 -1.033 -1.052 0.411
C3 -0.007 -0.989 -0.683
C4 0.238 0.464 -1.156
B5 0.839 1.517 -0.093
O6 0.738 1.344 1.237
O7 1.459 2.634 -0.480
H8 -0.006 -1.919 2.011
H9 -1.635 -1.590 2.369
H10 -2.016 -0.601 0.111
H11 0.877 -1.375 -0.288
H12 -0.270 -1.553 -1.580
H13 0.967 0.401 -2.052
H14 -0.630 0.913 -1.547
H15 0.095 0.615 1.511
H16 1.542 2.767 -1.467